Reaction enthalpies from bond strengths (computed, isolated molecules, 298.15 K, bond dissociation enthalpies in kJ/mol, ±3 kJ/mol)

COC(=O)CCCCc1ccccc1 + OO -> COC(=O)CCO + OCCc1ccccc1: ΔH -219 kJ/mol
  broken: C-C in COC(=O)CCCCc1ccccc1 375, O-O in OO 210
  formed: C-O in COC(=O)CCO 404, C-O in OCCc1ccccc1 400